# Reaction energies (computed, gas phase, 298.15 K, ±0.8 kcal/mol)

| reaction | type | reaction enthalpy (kcal/mol) | Gibbs energy of reaction (kcal/mol) |
| --- | --- | --- | --- |
| c1ccc(C2CC2c2ccco2)cc1 + [H][H] ⇌ CC(Cc1ccccc1)c1ccco1 | opening of the three-membered ring with hydrogen | -36.4 | -28.6 |
| c1ccc(C2CC2c2ccco2)cc1 + ClCl ⇌ Clc1coc(C2CC2c2ccccc2)c1 + Cl | chlorination of the aromatic ring | -26.2 | -25.9 |